# Reaction energies, calculated (isolated molecules, 298.15 K, machine-learned potential, ±3 kJ/mol)

reaction: reaction enthalpy (kJ/mol) | ΔG (kJ/mol) | log10 K
ClC1CCc2nonc2C1 + hydrogen chloride, Cl = C1CCc2nonc2C1 + chlorine, ClCl: 127 | 126 | -22.0
ClC1CCCc2nonc21 + hydrogen chloride, Cl = C1CCc2nonc2C1 + chlorine, ClCl: 116 | 115 | -20.1
ClC1CCc2snnc2C1 + hydrogen chloride, Cl = C1CCc2snnc2C1 + chlorine, ClCl: 129 | 126 | -22.1
ClC1CCCc2snnc21 + hydrogen chloride, Cl = C1CCc2snnc2C1 + chlorine, ClCl: 122 | 120 | -21.0